**Computed torsional profiles (gas phase, the rest relaxed at each angle, atoms numbered as in the SMILES, hydrogens last, ±0.4 kJ/mol)**

C[C@@H](F)S:

C1-C2-S4-H9 angle (degrees): energy (kJ/mol)
- 0: 7
- 60: 12
- 120: 9
- 180: 1
- 240: 14
- 300: 2

CC(C)[C@@H]1C=N1:

C1-C2-C4-C5 angle (degrees): energy (kJ/mol)
- 0: 2
- 60: 6
- 120: 2
- 180: 7
- 240: 1
- 300: 4

C[C@@H](N)Cl:

C1-C2-N3-H9 angle (degrees): energy (kJ/mol)
- 0: 22
- 60: 0
- 120: 24
- 180: 19
- 240: 22
- 300: 22